## Tautomeric equilibria, calculated (gas phase, 298.15 K, machine-learned potential, ±0.02 eV)

tautomer A: tautomer B; ΔH (A to B) (eV); ΔG (A to B) (eV)
C=CC(O)C=CC(C)=O: C=CC(O)C=CC(=C)O; 0.432; 0.462
CC(=O)C=C(O)c1ccc(Cl)cc1: CC(=O)CC(=O)c1ccc(Cl)cc1; 0.131; 0.116
CC(=O)C=C(O)c1ccc(Cl)cc1: C=C(O)C=C(O)c1ccc(Cl)cc1; 0.799; 0.815
CC(=O)C=C(O)c1ccc(Cl)cc1: C=C(O)CC(=O)c1ccc(Cl)cc1; 0.620; 0.640
CC(=O)C=C(O)c1ccc(Cl)cc1: CC(O)=CC(=O)c1ccc(Cl)cc1; -0.017; 0.005